**Tautomers (calculated, gas phase, 298.15 K, ±1.5 kJ/mol)**

tautomer A: tautomer B | ΔH (A to B) (kJ/mol) | ΔG (A to B) (kJ/mol) | B at equilibrium (%)
OCc1cc(=S)o[nH]1: OCc1cc(S)on1 | -40 | -45 | >99
OCC1=NOC(=S)C1: OCc1cc(S)on1 | -26 | -31 | >99